Bond lengths and angles (computed, gas phase, atoms numbered as in the SMILES, hydrogens last)

N#CC[P@@H]Cc1ccc(Cl)cc1

bond,length (Å)
N1#C2,1.157
C2-C3,1.454
C3-P4,1.865
P4-C5,1.855
C5-C6,1.502
C6:C7,1.395
C7:C8,1.391
C8:C9,1.387
C9-Cl10,1.731
C9:C11,1.389
C11:C12,1.388
C12:C6,1.396
C3-H13,1.090
C3-H14,1.089
P4-H15,1.414
C5-H16,1.091
C5-H17,1.089
C7-H18,1.082
C8-H19,1.080
C11-H20,1.080
C12-H21,1.082

angle,value (degrees)
N1-C2-C3,176.4
C2-C3-P4,113.6
C3-P4-C5,99.7
P4-C5-C6,110.0
C5-C6-C7,120.7
C5-C6-C12,120.6
C7-C6-C12,118.6
C6-C7-C8,120.9
C7-C8-C9,119.2
C8-C9-Cl10,119.6
C8-C9-C11,121.0
Cl10-C9-C11,119.4
C9-C11-C12,119.1
C11-C12-C6,121.1

CN1C[C@@](S)(NC(=O)c2cnns2)C[C@@H]1CCO

bond,length (Å)
C1-N2,1.454
N2-C3,1.456
C3-C4,1.529
C4-S5,1.832
C4-N6,1.459
N6-C7,1.356
C7=O8,1.220
C7-C9,1.486
C9:C10,1.372
C10:N11,1.362
N11:N12,1.292
N12:S13,1.672
C4-C14,1.544
C14-C15,1.539
C15-C16,1.527
C16-C17,1.522
C17-O18,1.419
C15-N2,1.482
S13:C9,1.690
C1-H19,1.088
C1-H20,1.098
C1-H21,1.088
C3-H22,1.088
C3-H23,1.097
S5-H24,1.342
N6-H25,1.006
C10-H26,1.079
C14-H27,1.087
C14-H28,1.087
C15-H29,1.099
C16-H30,1.092
C16-H31,1.093
C17-H32,1.096
C17-H33,1.090
O18-H34,0.975

angle,value (degrees)
C1-N2-C3,112.0
C1-N2-C15,113.0
C3-N2-C15,105.3
N2-C3-C4,102.6
C3-C4-S5,111.4
C3-C4-N6,112.8
C3-C4-C14,103.1
S5-C4-N6,103.1
S5-C4-C14,112.6
N6-C4-C14,114.2
C4-N6-C7,123.5
N6-C7-O8,124.3
N6-C7-C9,114.9
O8-C7-C9,120.7

COC(=O)/C=N/CS(C)(=O)=O

bond,length (Å)
C1-O2,1.434
O2-C3,1.328
C3=O4,1.206
C3-C5,1.495
C5=N6,1.268
N6-C7,1.439
C7-S8,1.795
S8-C9,1.762
S8=O10,1.432
S8=O11,1.432
C1-H12,1.086
C1-H13,1.083
C1-H14,1.086
C5-H15,1.091
C7-H16,1.088
C7-H17,1.095
C9-H18,1.086
C9-H19,1.087
C9-H20,1.086

angle,value (degrees)
C1-O2-C3,114.0
O2-C3-O4,125.2
O2-C3-C5,113.7
O4-C3-C5,121.1
C3-C5-N6,121.9
C5-N6-C7,116.2
N6-C7-S8,109.6
C7-S8-C9,103.6
C7-S8-O10,107.3
C7-S8-O11,106.5
C9-S8-O10,108.5
C9-S8-O11,109.2
O10-S8-O11,120.5

CCN1CC[C@@H]2[C@@H](NS(=O)(=O)c3ccncn3)CCCC[C@@H]21

bond,length (Å)
C1-C2,1.518
C2-N3,1.450
N3-C4,1.467
C4-C5,1.537
C5-C6,1.534
C6-C7,1.535
C7-N8,1.477
N8-S9,1.614
S9=O10,1.423
S9=O11,1.427
S9-C12,1.789
C12:C13,1.384
C13:C14,1.390
C14:N15,1.333
N15:C16,1.334
C16:N17,1.332
C7-C18,1.534
C18-C19,1.528
C19-C20,1.530
C20-C21,1.528
C21-C22,1.529
C22-N3,1.463
C22-C6,1.535
N17:C12,1.330
C1-H23,1.088
C1-H24,1.089
C1-H25,1.089
C2-H26,1.090
C2-H27,1.104
C4-H28,1.100
C4-H29,1.089
C5-H30,1.089
C5-H31,1.086
C6-H32,1.093
C7-H33,1.093
N8-H34,1.011
C13-H35,1.078
C14-H36,1.082
C16-H37,1.081
C18-H38,1.093
C18-H39,1.090
C19-H40,1.092
C19-H41,1.093
C20-H42,1.091
C20-H43,1.091
C21-H44,1.091
C21-H45,1.093
C22-H46,1.106

angle,value (degrees)
C1-C2-N3,111.9
C2-N3-C4,112.9
C2-N3-C22,114.6
C4-N3-C22,105.9
N3-C4-C5,105.3
C4-C5-C6,104.9
C5-C6-C7,112.9
C5-C6-C22,101.0
C7-C6-C22,113.4
C6-C7-N8,109.3
C6-C7-C18,112.2
N8-C7-C18,110.0
C7-N8-S9,119.8
N8-S9-O10,107.2

CCN1CC[C@@H]2[C@H](NS(=O)(=O)c3ccncn3)CCCC[C@@H]21

bond,length (Å)
C1-C2,1.518
C2-N3,1.455
N3-C4,1.462
C4-C5,1.532
C5-C6,1.546
C6-C7,1.534
C7-N8,1.474
N8-S9,1.602
S9=O10,1.423
S9=O11,1.429
S9-C12,1.791
C12:C13,1.384
C13:C14,1.390
C14:N15,1.333
N15:C16,1.334
C16:N17,1.331
C7-C18,1.527
C18-C19,1.522
C19-C20,1.527
C20-C21,1.529
C21-C22,1.526
C22-N3,1.470
C22-C6,1.540
N17:C12,1.331
C1-H23,1.089
C1-H24,1.089
C1-H25,1.089
C2-H26,1.089
C2-H27,1.103
C4-H28,1.088
C4-H29,1.101
C5-H30,1.089
C5-H31,1.088
C6-H32,1.090
C7-H33,1.096
N8-H34,1.026
C13-H35,1.079
C14-H36,1.082
C16-H37,1.082
C18-H38,1.090
C18-H39,1.094
C19-H40,1.092
C19-H41,1.092
C20-H42,1.091
C20-H43,1.095
C21-H44,1.092
C21-H45,1.091
C22-H46,1.106

angle,value (degrees)
C1-C2-N3,112.0
C2-N3-C4,113.1
C2-N3-C22,114.0
C4-N3-C22,104.2
N3-C4-C5,104.2
C4-C5-C6,105.6
C5-C6-C7,111.8
C5-C6-C22,102.3
C7-C6-C22,115.9
C6-C7-N8,109.2
C6-C7-C18,113.9
N8-C7-C18,112.1
C7-N8-S9,121.1
N8-S9-O10,107.9